## Calculated geometry and vibrations (gas phase, Å, at the energy minimum)

### O=C(O)n1ncnn1, C2H2N4O2

10
O=C(O)n1ncnn1 C2H2N4O2
O 1.2334 2.1080 0.5286
N -0.7976 -1.7125 -0.3016
O -0.7147 2.1763 -0.5752
N -0.9452 -0.4371 -0.4809
N 0.9847 -0.7075 0.5982
C 0.3835 -1.8566 0.3571
N 0.1253 0.1457 0.0613
C 0.2941 1.5817 0.0414
H -1.3510 1.5095 -0.8779
H 0.7876 -2.8075 0.6492

Vibrational wavenumbers, cm⁻¹: 104, 169, 239, 441, 544, 623, 678, 717, 742, 762, 909, 1001, 1031, 1132, 1191, 1221, 1285, 1316, 1335, 1421, 1494, 1926, 3301, 3682
Zero-point energy: 39.0 kcal/mol
Entropy at 298.15 K (vibrations below 60 cm^-1 counted as 60): 329.6 J/(mol K)
Rotational constants (GHz): 5.501, 1.829, 1.373

### O=C(O)/C=C\C(=O)CCF, C6H7FO3

17
O=C(O)/C=C\C(=O)CCF C6H7FO3
C -0.2423 1.0221 -1.8038
H 0.1698 -1.4413 -0.0169
O 1.3271 1.3335 1.1254
H -0.5055 -0.7474 2.2683
C 0.8890 -0.9673 0.6474
O -2.5685 0.9037 -1.9880
H 1.8403 1.1478 -1.6278
C 0.4850 -1.1603 2.0900
C 0.9077 0.8959 -1.1377
H -3.3672 0.7031 -1.4838
H 1.1992 -0.7025 2.7687
H 1.8609 -1.4374 0.4703
C 1.0297 0.4941 0.3054
F 0.4415 -2.5222 2.3608
O -1.6656 0.3854 -0.0007
C -1.5329 0.7339 -1.1488
H -0.2682 1.3590 -2.8290

Vibrational wavenumbers, cm⁻¹: 34, 57, 85, 90, 152, 187, 239, 279, 372, 431, 477, 543, 585, 626, 712, 736, 808, 827, 860, 944, 992, 1048, 1085, 1087, 1137, 1179, 1204, 1237, 1311, 1334, 1357, 1434, 1445, 1469, 1528, 1680, 1758, 1792, 3041, 3088, 3119, 3152, 3176, 3217, 3771
Zero-point energy: 79.6 kcal/mol
Entropy at 298.15 K (vibrations below 60 cm^-1 counted as 60): 424.8 J/(mol K)
Rotational constants (GHz): 2.077, 0.784, 0.642

### CC/N=C/CC(F)(F)F, C5H8F3N

17
CC/N=C/CC(F)(F)F C5H8F3N
H -1.4558 0.0641 1.7405
F 2.3993 -1.9650 -2.3953
F 0.4494 -1.0533 -2.4832
N 0.2029 0.7393 0.6094
H -0.6533 1.5365 2.3055
F 0.7545 -2.8259 -1.2995
C 0.4709 -0.4693 0.3455
H 2.3899 -1.3875 0.1076
C -0.9791 0.9969 1.4159
H -1.4836 2.7795 0.3187
C 1.3162 -1.6658 -1.6714
H -0.1441 -1.2983 0.7111
H -2.2957 1.3253 -0.2603
H 2.1439 0.0967 -0.8346
C -1.9585 1.8519 0.6311
C 1.6718 -0.8160 -0.4813
H -2.8287 2.0909 1.2403

Vibrational wavenumbers, cm⁻¹: 33, 55, 110, 120, 215, 239, 321, 340, 368, 460, 516, 542, 600, 661, 818, 844, 871, 935, 984, 1055, 1098, 1126, 1153, 1189, 1199, 1280, 1298, 1313, 1364, 1384, 1412, 1419, 1470, 1498, 1500, 1518, 1728, 2990, 3030, 3048, 3074, 3078, 3127, 3136, 3151
Zero-point energy: 82.4 kcal/mol
Entropy at 298.15 K (vibrations below 60 cm^-1 counted as 60): 406.1 J/(mol K)
Rotational constants (GHz): 3.716, 0.701, 0.678

### CS(=O)(=O)[C@H]1C[C@H](C(=O)O)C(=O)O1, C6H8O6S

21
CS(=O)(=O)[C@H]1C[C@H](C(=O)O)C(=O)O1 C6H8O6S
H -1.3232 -1.5995 -0.4563
C -1.1967 0.6103 -0.3071
H -0.2365 -3.4119 1.3332
H -1.7407 0.9679 0.5623
O 0.5708 -0.8976 -0.8123
C 0.0750 1.3932 -0.5968
C -0.0962 2.5353 -1.5910
O 1.0214 2.9571 -2.1853
O 2.1256 0.5157 -1.5776
C -0.6648 -0.8089 -0.1065
O -1.6123 -1.1811 2.2890
C 0.4599 -2.6537 1.6799
H -1.8638 0.6441 -1.1657
S -0.3371 -1.0841 1.6462
H 1.7406 2.3232 -2.0166
H 1.3513 -2.6092 1.0613
H 0.4953 1.8205 0.3169
O 0.6085 -0.0815 2.0459
O -1.1621 3.0448 -1.7872
C 1.0621 0.3424 -1.0534
H 0.7227 -2.8269 2.7211

Vibrational wavenumbers, cm⁻¹: 53, 66, 72, 98, 169, 186, 206, 243, 248, 312, 328, 371, 435, 452, 511, 521, 581, 618, 674, 695, 736, 757, 783, 793, 845, 970, 972, 976, 991, 1017, 1067, 1105, 1170, 1182, 1210, 1233, 1270, 1293, 1302, 1335, 1355, 1370, 1385, 1425, 1458, 1464, 1504, 1829, 1851, 3064, 3069, 3096, 3130, 3155, 3169, 3182, 3602
Zero-point energy: 95.7 kcal/mol
Entropy at 298.15 K (vibrations below 60 cm^-1 counted as 60): 461.2 J/(mol K)
Rotational constants (GHz): 1.539, 0.467, 0.407

### CC[C@H]1CC[C@H]2CCCC[C@H]2[C@@H](/C=N\O)C1, C14H25NO

41
CC[C@H]1CC[C@H]2CCCC[C@H]2[C@@H](/C=N\O)C1 C14H25NO
H -3.9695 3.2817 -1.3198
H 1.8672 1.3672 1.0392
H -1.6683 2.3828 -1.8418
H -0.0255 -1.8641 4.4678
H -0.0602 1.5920 2.8366
H 3.8226 0.7128 -0.5598
C -0.5402 -1.6232 -1.1382
C -2.4737 1.7270 -1.4961
C 1.9743 -1.6238 -1.2906
C 3.2646 -1.3831 -0.5192
H 0.7931 -2.6131 0.1715
H 2.0155 -2.5688 -1.8351
H 3.8049 0.0137 1.0450
H 1.4852 0.9997 -0.6262
H -1.8629 1.5021 1.1595
H -0.4173 -2.3291 -1.9638
N -0.0066 -0.1301 3.7958
H -1.5614 -0.4405 -2.6076
H -2.6753 -0.1104 -0.4237
H -0.4154 1.8066 0.2325
O -0.1233 -1.5173 3.5788
H 4.1344 -1.5251 -1.1606
H -4.2613 1.8870 -0.2846
C -1.8556 0.5451 -0.7462
C -0.1493 0.5188 2.7062
H 1.4288 -1.0558 1.5940
C -3.4844 2.5352 -0.6924
C -0.9807 -0.2693 -1.6979
H -2.9617 1.3419 -2.3947
H -0.1150 0.3257 -2.0044
C 1.8542 0.5611 0.3022
C 0.9237 -0.5645 0.7580
H 3.3369 -2.1325 0.2729
C 0.7676 -1.6471 -0.3430
C -0.4123 -0.0477 1.3397
H -1.0745 -0.9060 1.4773
C 3.2756 0.0291 0.0910
H 1.8466 -0.8389 -2.0427
H -3.0181 3.0606 0.1393
C -1.1287 1.0227 0.5081
H -1.3539 -2.0224 -0.5271

Vibrational wavenumbers, cm⁻¹: 50, 56, 79, 91, 96, 154, 184, 190, 202, 217, 242, 270, 282, 299, 358, 373, 385, 414, 430, 442, 444, 492, 522, 547, 626, 651, 725, 753, 778, 782, 817, 860, 869, 880, 900, 908, 914, 924, 937, 989, 996, 1012, 1023, 1045, 1062, 1078, 1087, 1098, 1105, 1114, 1127, 1146, 1159, 1170, 1190, 1202, 1226, 1256, 1263, 1270, 1290, 1294, 1307, 1321, 1327, 1333, 1338, 1341, 1356, 1365, 1372, 1375, 1377, 1382, 1391, 1400, 1402, 1405, 1407, 1419, 1425, 1483, 1490, 1494, 1495, 1499, 1501, 1508, 1509, 1517, 1519, 1703, 2982, 3002, 3013, 3016, 3019, 3020, 3022, 3028, 3033, 3036, 3036, 3044, 3048, 3054, 3058, 3061, 3066, 3069, 3072, 3082, 3095, 3108, 3119, 3156, 3847
Zero-point energy: 236.2 kcal/mol
Entropy at 298.15 K (vibrations below 60 cm^-1 counted as 60): 526.2 J/(mol K)
Rotational constants (GHz): 0.585, 0.423, 0.305

### CC[C@H]1CC[C@H]2CCCC[C@@H]2[C@@H](/C=N/O)C1, C14H25NO

41
CC[C@H]1CC[C@H]2CCCC[C@@H]2[C@@H](/C=N/O)C1 C14H25NO
H -3.0939 0.5697 -0.2904
H -0.3311 -1.2771 1.5764
H -2.9223 -0.6027 -2.2215
H 1.9618 0.0779 -2.3773
H 1.4592 -0.7344 0.2401
H 1.5377 -0.5926 3.8331
C 0.6081 -1.1072 4.0740
H 0.0504 1.7071 1.4120
H 0.0995 1.4165 -1.4061
H -1.1425 -1.2519 -0.6744
C 0.9619 -0.3458 -2.2754
C -1.9891 0.0758 1.4659
H 0.6808 -2.1215 3.6801
H 1.2826 0.7463 2.1937
N 3.4776 0.6499 -0.0383
C -1.2112 -0.2022 -0.9887
H -2.0810 0.8831 -2.6223
C -0.6047 -0.3936 3.4931
H 5.2704 1.1432 -0.1900
H -2.4078 0.8434 2.1245
H -0.6878 0.6130 3.9140
H -2.6333 -0.8010 1.5709
C 2.3102 1.1527 -0.0884
C 0.4683 0.6968 1.4686
C -1.9284 -0.1660 -2.3428
C -1.1709 -0.8732 -3.4554
H -1.5101 -0.9270 3.7951
C 1.1028 0.2944 0.1281
C 0.2204 -0.2780 -3.6016
H -1.7253 -0.8019 -4.3925
C -0.5925 -0.2872 1.9676
C -2.0490 0.5820 0.0281
H -1.7422 1.6310 -0.0130
H 1.0999 -1.3964 -1.9956
H -1.0842 -1.9375 -3.2159
H 0.5418 -1.1744 5.1591
H 2.1819 2.2202 -0.2694
C 0.2159 0.3567 -1.1344
O 4.4541 1.6451 -0.2379
H 0.1354 0.7661 -3.9181
H 0.7865 -0.7992 -4.3749

Vibrational wavenumbers, cm⁻¹: 36, 56, 73, 92, 114, 140, 152, 191, 210, 231, 244, 282, 294, 322, 336, 344, 366, 386, 392, 441, 454, 460, 487, 530, 542, 572, 632, 776, 784, 791, 844, 864, 873, 903, 914, 924, 948, 960, 964, 984, 1001, 1010, 1021, 1070, 1074, 1079, 1088, 1101, 1108, 1120, 1123, 1144, 1159, 1166, 1194, 1214, 1229, 1235, 1252, 1274, 1282, 1287, 1296, 1309, 1315, 1324, 1328, 1341, 1357, 1372, 1373, 1380, 1381, 1389, 1392, 1397, 1400, 1410, 1412, 1420, 1440, 1484, 1487, 1489, 1490, 1494, 1496, 1506, 1507, 1511, 1516, 1702, 2962, 2986, 2998, 3003, 3008, 3010, 3016, 3017, 3019, 3021, 3025, 3034, 3036, 3049, 3055, 3060, 3067, 3072, 3073, 3077, 3081, 3093, 3109, 3115, 3844
Zero-point energy: 235.4 kcal/mol
Entropy at 298.15 K (vibrations below 60 cm^-1 counted as 60): 531.0 J/(mol K)
Rotational constants (GHz): 0.519, 0.425, 0.256